Computed conformers (gas phase, atoms numbered as in the SMILES, hydrogens last, machine-learned potential, ±0.4 kJ/mol)

**C=CC[P@@](CC(=O)c1ccccc1)n1ccc(C(=O)CP(C)C)n1**

conformer,shape,relative energy (kJ/mol)
1,C1-C2-C3-P4 99°; C2-C3-P4-C5 -174°; C3-P4-C5-C6 -76°; P4-C5-C6-O7 3°; C5-C6-C8-C9 0°,0.00
2,C1-C2-C3-P4 100°; C2-C3-P4-C5 67°; C3-P4-C5-C6 164°; P4-C5-C6-O7 75°; C5-C6-C8-C9 -21°,3.52
3,C1-C2-C3-P4 -1°; C2-C3-P4-C5 -171°; C3-P4-C5-C6 -78°; P4-C5-C6-O7 7°; C5-C6-C8-C9 -3°,7.95
4,C1-C2-C3-P4 -114°; C2-C3-P4-C5 -66°; C3-P4-C5-C6 160°; P4-C5-C6-O7 36°; C5-C6-C8-C9 165°,8.41
5,C1-C2-C3-P4 -104°; C2-C3-P4-C5 -165°; C3-P4-C5-C6 179°; P4-C5-C6-O7 86°; C5-C6-C8-C9 164°,15.53

**C=CC[P@@](CF)c1c[nH]cn1**

conformer,shape,relative energy (kJ/mol)
1,C1-C2-C3-P4 105°; C2-C3-P4-C5 -174°; C3-P4-C5-F6 -179°; C3-P4-C7-C8 132°,0.00
2,C1-C2-C3-P4 -108°; C2-C3-P4-C5 73°; C3-P4-C5-F6 46°; C3-P4-C7-C8 10°,1.28
3,C1-C2-C3-P4 -107°; C2-C3-P4-C5 -163°; C3-P4-C5-F6 -177°; C3-P4-C7-C8 136°,2.34
4,C1-C2-C3-P4 115°; C2-C3-P4-C5 -39°; C3-P4-C5-F6 -170°; C3-P4-C7-C8 126°,3.86